Distorted molecules: calculated positions (Å), relaxed positions (Å), forces (eV/Å, ±0.009) and work on the way back, half of force times distance (eV); atoms in the order of the SMILES, hydrogens last

O=[N+]([O-])COc1ccccc1:

atom,x (Å),y (Å),z (Å),x0 (Å),y0 (Å),z0 (Å),Fx (eV/Å),Fy (eV/Å),Fz (eV/Å),work (eV)
O1,-2.482,-1.352,0.420,-2.534,-1.337,0.497,-2.164,0.715,1.289,0.111
N2,-1.688,-2.190,0.520,-1.717,-2.233,0.468,3.222,-5.691,0.274,0.069
O3,-1.605,-3.506,1.238,-1.691,-3.221,1.186,-0.907,5.533,-2.349,0.889
C4,-0.488,-2.152,-0.560,-0.604,-2.177,-0.571,-1.225,1.935,2.120,0.035
O5,-0.539,-0.771,-1.197,-0.554,-0.977,-1.223,0.512,-5.054,3.386,0.473
C6,-0.056,0.211,-0.335,0.027,0.088,-0.566,-1.305,3.434,-12.740,1.206
C7,0.340,0.204,0.881,0.408,0.065,0.768,-2.150,-9.441,2.745,0.428
C8,0.910,1.139,1.493,0.995,1.203,1.322,5.339,9.765,-1.107,0.634
C9,1.462,2.436,0.616,1.192,2.343,0.558,-9.578,-24.605,-5.999,2.611
C10,0.897,2.345,-0.574,0.797,2.349,-0.778,-2.436,1.088,-8.801,1.022
C11,0.170,1.383,-1.399,0.215,1.226,-1.342,0.190,-4.716,8.404,0.614
H12,0.346,-2.466,0.177,0.301,-2.432,-0.024,-0.782,0.702,-2.153,0.246
H13,-0.942,-2.902,-1.184,-0.858,-2.951,-1.288,0.843,-0.056,-0.860,0.081
H14,0.239,-0.906,1.348,0.248,-0.799,1.395,0.030,2.804,-0.224,0.145
H15,1.156,1.157,2.470,1.287,1.188,2.362,0.813,-0.277,3.033,-0.115
H16,1.674,3.124,0.963,1.643,3.221,0.996,6.991,20.268,10.499,1.048
H17,0.796,3.015,-1.444,0.943,3.233,-1.383,1.880,2.342,1.403,0.436
H18,-0.200,1.135,-2.426,-0.100,1.209,-2.375,0.723,1.254,1.084,0.110

Sum of the work: 10.043 eV. Energy above the relaxed shape: 10.140 eV

C/C(=C/CC(=O)O)N(C)C:

atom,x (Å),y (Å),z (Å),x0 (Å),y0 (Å),z0 (Å),Fx (eV/Å),Fy (eV/Å),Fz (eV/Å),work (eV)
C1,-0.052,1.785,-1.380,-0.052,1.785,-1.380,-0.001,0.005,-0.023,0.000
C2,-0.231,0.486,-0.653,-0.231,0.486,-0.653,-0.031,-0.019,-0.009,0.000
C3,-0.931,-0.533,-1.161,-0.931,-0.533,-1.161,0.084,0.052,-0.055,0.000
C4,-1.170,-1.860,-0.486,-1.170,-1.860,-0.486,0.120,-0.627,-0.247,0.000
C5,0.065,-2.752,-0.439,0.065,-2.752,-0.439,0.984,-6.357,-2.948,0.000
O6,0.141,-4.036,-1.087,0.129,-3.822,-0.978,-0.454,8.024,4.064,1.083
O7,1.082,-2.256,0.275,1.082,-2.256,0.275,-0.632,-1.165,-0.889,0.000
N8,0.352,0.351,0.662,0.352,0.351,0.662,0.060,-0.117,-0.002,0.000
C9,-0.554,0.835,1.703,-0.554,0.835,1.703,-0.050,-0.022,0.047,0.000
C10,1.661,0.989,0.785,1.661,0.989,0.785,0.058,0.009,-0.014,0.000
H11,0.992,1.965,-1.635,0.992,1.965,-1.635,-0.012,-0.010,0.007,0.000
H12,-0.629,1.781,-2.302,-0.629,1.781,-2.302,0.002,-0.001,0.014,0.000
H13,-0.387,2.626,-0.769,-0.387,2.626,-0.769,-0.003,0.006,0.003,0.000
H14,-1.373,-0.399,-2.139,-1.373,-0.399,-2.139,0.004,-0.024,0.006,0.000
H15,-1.941,-2.414,-1.012,-1.941,-2.414,-1.012,-0.003,0.011,0.007,0.000
H16,-1.505,-1.714,0.543,-1.505,-1.714,0.543,0.045,-0.045,0.024,0.000
H17,0.833,-1.348,0.579,0.833,-1.348,0.579,-0.164,0.256,0.026,0.000
H18,-0.726,1.915,1.628,-0.726,1.915,1.628,0.001,-0.003,-0.008,0.000
H19,-1.511,0.324,1.623,-1.511,0.324,1.623,0.022,0.015,0.002,0.000
H20,-0.121,0.622,2.679,-0.121,0.622,2.679,-0.004,0.008,-0.019,0.000
H21,2.084,0.727,1.754,2.084,0.727,1.754,-0.010,0.007,-0.010,0.000
H22,2.324,0.612,0.008,2.324,0.612,0.008,-0.013,0.014,0.019,0.000
H23,1.610,2.080,0.714,1.610,2.080,0.714,-0.001,-0.016,0.004,0.000

Sum of the work: 1.083 eV. Energy above the relaxed shape: 1.420 eV

CP(C)/C=C/[C@H](C=O)C(N)=O:

atom,x (Å),y (Å),z (Å),x0 (Å),y0 (Å),z0 (Å),Fx (eV/Å),Fy (eV/Å),Fz (eV/Å),work (eV)
C1,1.864,-1.183,-1.623,1.862,-1.188,-1.641,4.624,0.731,1.473,-0.020
P2,2.025,-1.284,0.207,2.006,-1.212,0.185,-0.100,3.495,-0.720,0.135
C3,1.594,-2.916,0.525,1.584,-2.971,0.514,-0.980,-2.961,-3.951,0.108
C4,0.433,-0.479,0.643,0.436,-0.452,0.669,0.563,0.340,0.112,0.007
C5,-0.335,0.343,-0.105,-0.347,0.319,-0.094,1.772,-1.426,-1.079,0.001
C6,-1.516,1.026,0.329,-1.576,1.008,0.413,-3.443,0.062,3.151,0.235
C7,-2.719,1.002,-0.647,-2.698,1.003,-0.615,1.790,1.836,3.446,0.075
O8,-2.646,0.480,-1.678,-2.632,0.400,-1.657,-0.229,-2.076,-3.903,0.040
C9,-1.448,2.473,0.906,-1.398,2.457,0.884,4.409,-2.016,-2.229,0.151
N10,-0.174,2.948,0.893,-0.132,2.929,0.886,0.587,2.008,0.781,-0.009
O11,-2.372,3.125,1.167,-2.363,3.120,1.214,-3.975,2.074,1.338,0.008
H12,2.063,-0.219,-2.061,2.009,-0.177,-2.019,-0.114,0.413,0.181,0.016
H13,1.011,-1.569,-1.910,0.895,-1.562,-1.980,-4.567,-1.637,-1.503,0.312
H14,2.632,-1.843,-2.017,2.654,-1.812,-2.053,0.292,-0.100,-0.119,0.004
H15,2.421,-3.564,0.230,2.422,-3.598,0.215,0.174,0.012,0.030,0.000
H16,0.716,-3.302,-0.096,0.689,-3.280,-0.025,0.883,0.604,0.832,0.024
H17,1.416,-3.121,1.496,1.424,-3.112,1.582,-0.658,-0.433,3.296,0.137
H18,0.257,-0.621,1.705,0.162,-0.598,1.713,-0.507,0.194,0.086,0.027
H19,-0.126,0.403,-1.180,-0.115,0.480,-1.139,0.073,0.155,0.372,0.014
H20,-1.958,0.484,1.259,-1.972,0.490,1.292,0.618,0.596,-1.247,-0.023
H21,-3.543,1.597,-0.298,-3.579,1.598,-0.337,-0.901,0.275,0.214,0.012
H22,0.095,3.898,1.214,0.025,3.849,1.255,-0.946,-1.212,-0.309,0.056
H23,0.597,2.365,0.718,0.644,2.311,0.735,0.635,-0.930,-0.250,0.038

Sum of the work: 1.347 eV. Energy above the relaxed shape: 1.286 eV